Conformers, computed (gas phase, atoms numbered as in the SMILES, hydrogens last, from a machine-learned potential, ±0.4 kJ/mol)

C=CC/C=C/C(=O)CF

conformer: shape, energy above the lowest (kJ/mol)
- 1: C1-C2-C3-C4 115°; C2-C3-C4-C5 -7°; C4-C5-C6-O7 0°; C5-C6-C8-F9 1°, 0.00
- 2: C1-C2-C3-C4 -116°; C2-C3-C4-C5 -116°; C4-C5-C6-O7 1°; C5-C6-C8-F9 1°, 0.75
- 3: C1-C2-C3-C4 10°; C2-C3-C4-C5 -118°; C4-C5-C6-O7 0°; C5-C6-C8-F9 0°, 0.95
- 4: C1-C2-C3-C4 -9°; C2-C3-C4-C5 119°; C4-C5-C6-O7 -166°; C5-C6-C8-F9 39°, 5.01
- 5: C1-C2-C3-C4 -115°; C2-C3-C4-C5 -116°; C4-C5-C6-O7 -167°; C5-C6-C8-F9 37°, 5.26

C=CC/C=C\C(=O)CF

- 1: C1-C2-C3-C4 -113°; C2-C3-C4-C5 -93°; C4-C5-C6-O7 19°; C5-C6-C8-F9 0°, 0.00
- 2: C1-C2-C3-C4 -116°; C2-C3-C4-C5 -147°; C4-C5-C6-O7 -13°; C5-C6-C8-F9 -7°, 2.59
- 3: C1-C2-C3-C4 -113°; C2-C3-C4-C5 -125°; C4-C5-C6-O7 -15°; C5-C6-C8-F9 -2°, 2.62
- 4: C1-C2-C3-C4 115°; C2-C3-C4-C5 -99°; C4-C5-C6-O7 10°; C5-C6-C8-F9 -1°, 2.68
- 5: C1-C2-C3-C4 16°; C2-C3-C4-C5 -124°; C4-C5-C6-O7 -18°; C5-C6-C8-F9 -1°, 2.81

C=CC/C=C/C(=O)COC(C)=O

- 1: C1-C2-C3-C4 -116°; C2-C3-C4-C5 9°; C4-C5-C6-O7 1°; C5-C6-C8-O9 -180°; C6-C8-O9-C10 74°, 0.00
- 2: C1-C2-C3-C4 -115°; C2-C3-C4-C5 -117°; C4-C5-C6-O7 179°; C5-C6-C8-O9 -179°; C6-C8-O9-C10 -75°, 0.72
- 3: C1-C2-C3-C4 13°; C2-C3-C4-C5 -117°; C4-C5-C6-O7 -179°; C5-C6-C8-O9 -178°; C6-C8-O9-C10 74°, 1.20
- 4: C1-C2-C3-C4 -118°; C2-C3-C4-C5 8°; C4-C5-C6-O7 179°; C5-C6-C8-O9 180°; C6-C8-O9-C10 -75°, 1.35
- 5: C1-C2-C3-C4 -116°; C2-C3-C4-C5 9°; C4-C5-C6-O7 179°; C5-C6-C8-O9 180°; C6-C8-O9-C10 74°, 1.59